**Computed enthalpies of homolysis of COC(=O)CO (isolated molecules, 298.15 K, ±1.8 kJ/mol)**

bond: radicals formed; enthalpy of homolysis (kJ/mol)
O-H: COC(=O)C[O] + [H]; 460
C-O: C[O] + O=[C]CO; 426
C-H: [CH2]OC(=O)CO + [H]; 418
C-C: CO[C]=O + [CH2]O; 381
C-O: [CH2]C(=O)OC + [OH]; 380
C-O: [CH3] + [O]C(=O)CO; 380
C-H: COC(=O)[CH]O + [H]; 355